Computed enthalpies of homolysis of CCC(C)(C)CN (isolated molecules, 298.15 K, from a machine-learned potential, ±1.8 kJ/mol):

| bond | radicals formed | enthalpy of homolysis (kJ/mol) |
| --- | --- | --- |
| C-H | [CH2]C(C)(CC)CN + [H] (hydrogen atom) | 425.3 |
| C-H | [CH2]CC(C)(C)CN + [H] (hydrogen atom) | 420.8 |
| N-H | CCC(C)(C)C[NH] + [H] (hydrogen atom) | 413.9 |
| C-H | C[CH]C(C)(C)CN + [H] (hydrogen atom) | 412.1 |
| C-H | CCC(C)(C)[CH]N + [H] (hydrogen atom) | 386.1 |
| C-C | [CH3] (methyl radical) + [CH2]C(C)(C)CN | 371.3 |
| C-C | CC[C](C)CN + [CH3] (methyl radical) | 364.6 |
| C-N | [CH2]C(C)(C)CC + [NH2] (amino radical) | 360.8 |
| C-C | [CH2]C (ethyl radical) + C[C](C)CN | 357.9 |
| C-C | CC[C](C)C + [CH2]N | 331.3 |